# Isomers (computed, gas phase, 298.15 K)

## C8H10OS (±0.009 eV)

| isomer | enthalpy above the lowest of these (eV) |
| --- | --- |
| C#CC/C=C/OCC(=C)S | 0.005 |
| C#CC/C=C\OCC(=C)S | 0.000 |

## C14H18N6O3 (±0.014 eV)

| isomer | enthalpy above the lowest of these (eV) |
| --- | --- |
| CCO[C@H]1C[C@@H]([C@@H](C)c2ccnc(CC(=O)c3nnno3)n2)N1 | 0.063 |
| CCO[C@H]1C[C@H]([C@H](C)c2ccnc(CC(=O)c3nnno3)n2)N1 | 0.034 |
| CCO[C@H]1C[C@H]([C@@H](C)c2ccnc(CC(=O)c3nnno3)n2)N1 | 0.029 |
| CCO[C@H]1C[C@@H]([C@H](C)c2ccnc(CC(=O)c3nnno3)n2)N1 | 0.000 |

## C15H18N4O2S2 (±0.04 eV)

| isomer | enthalpy above the lowest of these (eV) |
| --- | --- |
| O=S(=O)(Nc1ccc2cnncc2c1)[C@]12CNCC[C@H]1CCS2 | 0.507 |
| O=C(C1CCCCC1)[C@H]1CC[C@@H](Sc2ncnc3nsnc23)O1 | 0.000 |

## C9H8BrN7OS (±0.013 eV)

| isomer | enthalpy above the lowest of these (eV) |
| --- | --- |
| NNc1nc(NC(=O)[C@H]2S[C@H]2Br)nc2nnccc12 | 0.038 |
| NNc1nc(NC(=O)[C@H]2S[C@@H]2Br)nc2nnccc12 | 0.000 |

## C14H16 (±0.01 eV)

| isomer | enthalpy above the lowest of these (eV) |
| --- | --- |
| CC#C/C=C/c1cccc(C(C)C)c1 | 0.004 |
| CC#C/C=C\c1cccc(C(C)C)c1 | 0.000 |

## C6H6N2O (±0.008 eV)

| isomer | enthalpy above the lowest of these (eV) |
| --- | --- |
| N#CC[C@H]1O[C@H]1CC#N | 0.063 |
| N#CC[C@H]1O[C@@H]1CC#N | 0.000 |

## C9H10N2O2 (±0.01 eV)

| isomer | enthalpy above the lowest of these (eV) |
| --- | --- |
| CC[C@H]1COc2oncc2[C@@H]1C#N | 0.033 |
| CC[C@H]1COc2oncc2[C@H]1C#N | 0.000 |

## C8H9F3O3 (±0.01 eV)

| isomer | enthalpy above the lowest of these (eV) |
| --- | --- |
| C=CO[C@H](/C=C\[C@H]1CO1)OC(F)(F)F | 0.057 |
| C=CO[C@H](/C=C\[C@@H]1CO1)OC(F)(F)F | 0.051 |
| C=CO[C@H](/C=C/[C@@H]1CO1)OC(F)(F)F | 0.008 |
| C=CO[C@H](/C=C/[C@H]1CO1)OC(F)(F)F | 0.000 |